Bond strengths (computed, gas phase, 298.15 K, machine-learned potential, ±2 kJ/mol)

Nc1cnccc1[N+](=O)[O-]

bond: radicals formed; bond dissociation enthalpy (kJ/mol)
C-N: Nc1[c]ccnc1 + O=[N+][O-]; 307.3
N-H: [NH]c1cnccc1[N+](=O)[O-] + [H]; 403.5
C-H: Nc1[c]nccc1[N+](=O)[O-] + [H]; 444.5
C-N: [NH2] + O=[N+]([O-])c1[c]cncc1; 459.1
C-H: Nc1cn[c]cc1[N+](=O)[O-] + [H]; 461.8
C-H: Nc1cnc[c]c1[N+](=O)[O-] + [H]; 482.5

C[Si](C)(C)n1cnnn1

C-Si: [CH3] + C[Si](C)n1cnnn1; 395.3
C-H: [CH2][Si](C)(C)n1cnnn1 + [H]; 423.9
C-H: C[Si](C)(C)n1[c]nnn1 + [H]; 501.6
N-Si: C[Si](C)C + C1=NN=N[N]1; 502.1

Cn1cnc(C(N)=O)n1

C-H: [CH2]n1cnc(C(N)=O)n1 + [H]; 401.5
C-N: [CH3] + NC(=O)C1=N[N]C=N1; 406.1
C-N: Cn1cnc([C]=O)n1 + [NH2]; 428.6
C-C: Cn1cn[c]n1 + N[C]=O; 447.3
N-H: Cn1cnc(C([NH])=O)n1 + [H]; 483.1
C-H: Cn1[c]nc(C(N)=O)n1 + [H]; 496.1

COC(Cl)Cc1ccc(F)cc1

C-C: CO[CH]Cl + [CH2]c1ccc(F)cc1; 324.1
C-Cl: CO[CH]Cc1ccc(F)cc1 + [Cl]; 355.3
C-O: [CH3] + [O]C(Cl)Cc1ccc(F)cc1; 357.2
C-O: C[O] + Fc1ccc(C[CH]Cl)cc1; 371.5
C-H: COC(Cl)[CH]c1ccc(F)cc1 + [H]; 379.8
C-H: CO[C](Cl)Cc1ccc(F)cc1 + [H]; 401.5
C-H: [CH2]OC(Cl)Cc1ccc(F)cc1 + [H]; 412.2
C-C: [CH2]C(Cl)OC + Fc1cc[c]cc1; 435.7
C-H: COC(Cl)Cc1[c]cc(F)cc1 + [H]; 472.2
C-H: COC(Cl)Cc1c[c]c(F)cc1 + [H]; 481.9
C-F: COC(Cl)Cc1cc[c]cc1 + [F]; 529.7

COC1CC(C#N)CN1

C-O: [CH3] + N#CC1CNC([O])C1; 348.7
C-O: C[O] + N#CC1C[CH]NC1; 351.3
C-H: COC1C[C](C#N)CN1 + [H]; 374.2
C-H: COC1CC(C#N)[CH]N1 + [H]; 387.5
C-H: CO[C]1CC(C#N)CN1 + [H]; 395.9
C-H: [CH2]OC1CC(C#N)CN1 + [H]; 400.5
N-H: COC1CC(C#N)C[N]1 + [H]; 402.9
C-H: COC1[CH]C(C#N)CN1 + [H]; 419.7
C-C: COC1C[CH]CN1 + [C]#N; 495.7

O=C1CC(F)CN1c1ccccc1

C-H: O=C1CC(F)[CH]N1c1ccccc1 + [H]; 386.9
C-H: O=C1[CH]C(F)CN1c1ccccc1 + [H]; 406.0
C-H: O=C1C[C](F)CN1c1ccccc1 + [H]; 419.9
C-N: O=C1CC(F)C[N]1 + [c]1ccccc1; 456.1
C-H: O=C1CC(F)CN1c1[c]cccc1 + [H]; 468.5
C-F: O=C1C[CH]CN1c1ccccc1 + [F]; 469.4
C-H: O=C1CC(F)CN1c1c[c]ccc1 + [H]; 471.5
C-H: O=C1CC(F)CN1c1cc[c]cc1 + [H]; 474.6